# Conformers (computed, gas phase, atoms numbered as in the SMILES, hydrogens last, ±0.4 kJ/mol)

## CC(C)(C)[C@H](Cc1ccc(Cl)cc1)C(=O)O

conformer	shape	relative energy (kJ/mol)
1	C1-C2-C5-C6 172°; C2-C5-C6-C7 171°; C5-C6-C7-C8 -80°; C2-C5-C14-O15 76°; C5-C14-O16-H33 -180°	0.00
2	C1-C2-C5-C6 -77°; C2-C5-C6-C7 67°; C5-C6-C7-C8 -119°; C2-C5-C14-O15 74°; C5-C14-O16-H33 180°	9.99
3	C1-C2-C5-C6 49°; C2-C5-C6-C7 172°; C5-C6-C7-C8 169°; C2-C5-C14-O15 -101°; C5-C14-O16-H33 179°	11.05

## Nc1cc(NO)ns1

conformer	shape	relative energy (kJ/mol)
1	H9-N1-C2-C3 23°; C3-C4-N5-O6 -40°; C4-N5-O6-H13 126°	0.00
2	H9-N1-C2-C3 156°; C3-C4-N5-O6 172°; C4-N5-O6-H13 -4°; hydrogen bond O6-H···N7 1.97 Å	4.65
3	H9-N1-C2-C3 -156°; C3-C4-N5-O6 -41°; C4-N5-O6-H13 -55°	9.47

## OCCC=C=C[SiH3]

conformer	shape	relative energy (kJ/mol)
1	H8-O1-C2-C3 -53°; O1-C2-C3-C4 64°; C2-C3-C4-C5 -105°	0.00
2	H8-O1-C2-C3 -50°; O1-C2-C3-C4 63°; C2-C3-C4-C5 -108°	1.61
3	H8-O1-C2-C3 69°; O1-C2-C3-C4 -68°; C2-C3-C4-C5 1°	2.59
4	H8-O1-C2-C3 176°; O1-C2-C3-C4 -63°; C2-C3-C4-C5 -121°	5.19

## CSCC[C@H](CCO)C(C)C

conformer	shape	relative energy (kJ/mol)
1	C1-S2-C3-C4 -179°; S2-C3-C4-C5 172°; C3-C4-C5-C6 180°; C4-C5-C6-C7 59°; C5-C6-C7-O8 56°	0.00
2	C1-S2-C3-C4 -60°; S2-C3-C4-C5 -53°; C3-C4-C5-C6 -49°; C4-C5-C6-C7 -70°; C5-C6-C7-O8 68°	0.21
3	C1-S2-C3-C4 -69°; S2-C3-C4-C5 -177°; C3-C4-C5-C6 64°; C4-C5-C6-C7 50°; C5-C6-C7-O8 54°	1.35
4	C1-S2-C3-C4 -175°; S2-C3-C4-C5 -58°; C3-C4-C5-C6 -56°; C4-C5-C6-C7 -178°; C5-C6-C7-O8 -169°	2.25
5	C1-S2-C3-C4 72°; S2-C3-C4-C5 -174°; C3-C4-C5-C6 -66°; C4-C5-C6-C7 178°; C5-C6-C7-O8 84°	4.44

## CS/C=C/C=C\C=C/CN

conformer	shape	relative energy (kJ/mol)
1	C1-S2-C3-C4 -180°; C3-C4-C5-C6 -179°; C5-C6-C7-C8 -179°; C7-C8-C9-N10 -112°; C8-C9-N10-H22 54°	0.00
2	C1-S2-C3-C4 -180°; C3-C4-C5-C6 -180°; C5-C6-C7-C8 -179°; C7-C8-C9-N10 -125°; C8-C9-N10-H22 -177°	0.23
3	C1-S2-C3-C4 154°; C3-C4-C5-C6 -179°; C5-C6-C7-C8 -177°; C7-C8-C9-N10 -67°; C8-C9-N10-H22 -51°	4.66
4	C1-S2-C3-C4 -153°; C3-C4-C5-C6 180°; C5-C6-C7-C8 -179°; C7-C8-C9-N10 -117°; C8-C9-N10-H22 -170°	5.56
5	C1-S2-C3-C4 -153°; C3-C4-C5-C6 174°; C5-C6-C7-C8 -50°; C7-C8-C9-N10 -134°; C8-C9-N10-H22 68°	6.96

## CS/C=C/C=C\C=C\CN

conformer	shape	relative energy (kJ/mol)
1	C1-S2-C3-C4 -151°; C3-C4-C5-C6 -180°; C5-C6-C7-C8 180°; C7-C8-C9-N10 124°; C8-C9-N10-H22 -66°	0.00
2	C1-S2-C3-C4 180°; C3-C4-C5-C6 180°; C5-C6-C7-C8 180°; C7-C8-C9-N10 -124°; C8-C9-N10-H22 -177°	0.70
3	C1-S2-C3-C4 -179°; C3-C4-C5-C6 180°; C5-C6-C7-C8 180°; C7-C8-C9-N10 116°; C8-C9-N10-H22 -53°	0.92
4	C1-S2-C3-C4 -179°; C3-C4-C5-C6 179°; C5-C6-C7-C8 -180°; C7-C8-C9-N10 -6°; C8-C9-N10-H22 -68°	1.82
5	C1-S2-C3-C4 -151°; C3-C4-C5-C6 -180°; C5-C6-C7-C8 180°; C7-C8-C9-N10 -123°; C8-C9-N10-H22 -60°	6.98